## Calculated bond lengths and angles of Cc1nnc([N+](=O)[O-])c2c(NN)cc(Br)c(C)c12 (isolated molecules, atoms numbered as in the SMILES, hydrogens last)

{"bond": "C1-C2", "length_angstrom": 1.504}
{"bond": "C2:N3", "length_angstrom": 1.314}
{"bond": "N3:N4", "length_angstrom": 1.352}
{"bond": "N4:C5", "length_angstrom": 1.292}
{"bond": "C5-N6", "length_angstrom": 1.478}
{"bond": "N6=O7", "length_angstrom": 1.229}
{"bond": "N6-O8", "length_angstrom": 1.211}
{"bond": "C5:C9", "length_angstrom": 1.420}
{"bond": "C9:C10", "length_angstrom": 1.428}
{"bond": "C10-N11", "length_angstrom": 1.387}
{"bond": "N11-N12", "length_angstrom": 1.411}
{"bond": "C10:C13", "length_angstrom": 1.379}
{"bond": "C13:C14", "length_angstrom": 1.396}
{"bond": "C14-Br15", "length_angstrom": 1.894}
{"bond": "C14:C16", "length_angstrom": 1.383}
{"bond": "C16-C17", "length_angstrom": 1.504}
{"bond": "C16:C18", "length_angstrom": 1.425}
{"bond": "C18:C2", "length_angstrom": 1.446}
{"bond": "C18:C9", "length_angstrom": 1.423}

{"angle": "C1-C2-N3", "value_degrees": 112.1}
{"angle": "C1-C2-C18", "value_degrees": 124.4}
{"angle": "N3-C2-C18", "value_degrees": 123.3}
{"angle": "C2-N3-N4", "value_degrees": 120.4}
{"angle": "N3-N4-C5", "value_degrees": 118.0}
{"angle": "N4-C5-N6", "value_degrees": 110.5}
{"angle": "N4-C5-C9", "value_degrees": 127.5}
{"angle": "N6-C5-C9", "value_degrees": 122.0}
{"angle": "C5-N6-O7", "value_degrees": 116.3}
{"angle": "C5-N6-O8", "value_degrees": 117.6}
{"angle": "O7-N6-O8", "value_degrees": 126.1}
{"angle": "C5-C9-C10", "value_degrees": 125.8}
{"angle": "C5-C9-C18", "value_degrees": 113.6}
{"angle": "C10-C9-C18", "value_degrees": 120.5}